Electron affinities of radicals (computed, gas phase, 298.15 K, ±0.5 kcal/mol)

| radical | anion | electron affinity (kcal/mol) |
| --- | --- | --- |
| O=C(NC[S])NCS | O=C(NC[S-])NCS | 65.7 |
| O=C(NC[S])NCCl | O=C(NC[S-])NCCl | 68.0 |
| O=C([N]CS)NCS | O=C([N-]CS)NCS | 70.5 |
| O=C(NC[S])NC[N+](=O)[O-] | O=C(NC[S-])NC[N+](=O)[O-] | 70.8 |
| O=C([N]CS)NCCl | O=C([N-]CS)NCCl | 73.5 |
| O=C([N]CS)NC[N+](=O)[O-] | O=C([N-]CS)NC[N+](=O)[O-] | 77.1 |
| O=C([N]C[N+](=O)[O-])NCS | O=C([N-]C[N+](=O)[O-])NCS | 83.4 |